Bond strengths, calculated (gas phase, 298.15 K, machine-learned potential, ±0.02 eV)

C=CC1CC(=O)N(C)C1

bond: radicals formed | bond dissociation enthalpy (eV)
C-H: C=C[C]1CC(=O)N(C)C1 + hydrogen atom ([H]) | 3.594
C-H: C=CC1[CH]N(C)C(=O)C1 + hydrogen atom ([H]) | 4.011
C-H: [CH2]N1CC(C=C)CC1=O + hydrogen atom ([H]) | 4.037
C-N: C=CC1C[N]C(=O)C1 + methyl radical ([CH3]) | 4.069
C-H: C=CC1[CH]C(=O)N(C)C1 + hydrogen atom ([H]) | 4.156
C-C: vinyl radical ([CH]=C) + CN1C[CH]CC1=O | 4.278
C-H: C=[C]C1CC(=O)N(C)C1 + hydrogen atom ([H]) | 4.704
C-H: [CH]=CC1CC(=O)N(C)C1 + hydrogen atom ([H]) | 4.830

C=CC1CC(=O)N(N)C1

N-N: C=CC1C[N]C(=O)C1 + amino radical ([NH2]) | 3.290
N-H: C=CC1CC(=O)N([NH])C1 + hydrogen atom ([H]) | 3.573
C-H: C=C[C]1CC(=O)N(N)C1 + hydrogen atom ([H]) | 3.613
C-H: C=CC1[CH]N(N)C(=O)C1 + hydrogen atom ([H]) | 4.064
C-H: C=CC1[CH]C(=O)N(N)C1 + hydrogen atom ([H]) | 4.141
C-C: vinyl radical ([CH]=C) + NN1C[CH]CC1=O | 4.298
C-H: C=[C]C1CC(=O)N(N)C1 + hydrogen atom ([H]) | 4.710
C-H: [CH]=CC1CC(=O)N(N)C1 + hydrogen atom ([H]) | 4.831

C=CC1CC(=O)N(O)C1

N-O: C=CC1C[N]C(=O)C1 + hydroxyl radical ([OH]) | 3.016
O-H: C=CC1CC(=O)N([O])C1 + hydrogen atom ([H]) | 3.469
C-H: C=C[C]1CC(=O)N(O)C1 + hydrogen atom ([H]) | 3.628
C-H: C=CC1[CH]N(O)C(=O)C1 + hydrogen atom ([H]) | 4.059
C-H: C=CC1[CH]C(=O)N(O)C1 + hydrogen atom ([H]) | 4.117
C-C: vinyl radical ([CH]=C) + O=C1C[CH]CN1O | 4.314
C-H: C=[C]C1CC(=O)N(O)C1 + hydrogen atom ([H]) | 4.714
C-H: [CH]=CC1CC(=O)N(O)C1 + hydrogen atom ([H]) | 4.836

C=CN1CC(C)CC1=O

C-C: C=CN1C[CH]CC1=O + methyl radical ([CH3]) | 3.814
C-H: C=CN1[CH]C(C)CC1=O + hydrogen atom ([H]) | 4.074
C-H: C=CN1CC(C)[CH]C1=O + hydrogen atom ([H]) | 4.107
C-H: C=CN1C[C](C)CC1=O + hydrogen atom ([H]) | 4.163
C-H: [CH2]C1CC(=O)N(C=C)C1 + hydrogen atom ([H]) | 4.417
C-N: vinyl radical ([CH]=C) + CC1C[N]C(=O)C1 | 4.793
C-H: C=[C]N1CC(C)CC1=O + hydrogen atom ([H]) | 4.849
C-H: [CH]=CN1CC(C)CC1=O + hydrogen atom ([H]) | 4.891